A distorted molecule, calculated positions (Å) and forces (eV/Å, ±0.009). Atoms in the order of the SMILES, hydrogens last

# C[S@](=O)CNC(=O)[C@@H](N)[SiH3]

Energy above the relaxed shape: 0.180 eV

22
positions, forces
C 0.548 2.472 -1.631 -0.024 -0.009 0.000
S 0.337 3.120 0.026 0.030 -0.007 0.006
O 1.606 2.848 0.749 -0.011 0.007 -0.004
C -0.836 1.851 0.621 -0.035 0.025 0.017
N -0.243 0.557 0.663 -0.023 -0.027 -0.040
C -0.522 -0.385 -0.270 0.003 0.011 0.009
O -1.343 -0.233 -1.163 0.016 -0.002 0.013
C 0.227 -1.691 -0.100 0.056 0.008 -0.077
N 1.366 -1.560 0.810 2.295 1.410 -1.313
Si -1.015 -2.956 0.573 0.015 0.005 0.016
H -0.404 2.491 -2.158 0.011 -0.001 0.005
H 0.931 1.456 -1.564 0.000 -0.002 0.001
H 1.275 3.115 -2.120 0.005 0.008 -0.007
H -1.706 1.837 -0.035 0.012 0.000 0.008
H -1.116 2.184 1.619 0.006 -0.007 -0.014
H 0.499 0.356 1.314 0.028 -0.003 0.005
H 0.492 -2.010 -1.114 -0.021 -0.005 0.016
H 1.664 -2.457 1.164 0.114 -0.003 -0.075
H 2.241 -1.100 0.298 -2.477 -1.399 1.442
H -1.971 -3.348 -0.473 0.003 0.002 -0.006
H -1.719 -2.377 1.731 -0.001 -0.003 0.002
H -0.232 -4.130 1.014 -0.005 -0.009 -0.001